Calculated positions (Å) and forces (eV/Å, ±0.009), distorted molecules. Atoms in the order of the SMILES, hydrogens last

[N-]=[N+]=CC[C@@H](O)CF

Energy above the relaxed shape: 9.814 eV

atom	x (Å)	y (Å)	z (Å)	Fx (eV/Å)	Fy (eV/Å)	Fz (eV/Å)
N1	-0.319	-0.801	-3.081	-16.119	-3.409	-15.629
N2	0.436	-0.671	-2.425	16.276	5.624	18.797
C3	1.064	-0.382	-1.193	5.548	-7.804	-3.388
C4	1.034	0.580	-0.180	-5.532	2.279	-1.170
C5	-0.032	0.149	0.971	6.965	1.996	-2.639
O6	0.262	1.468	1.747	-6.636	-5.382	3.791
C7	-1.319	-0.400	0.525	0.031	20.826	10.534
F8	-2.007	-0.655	1.609	-1.936	-1.138	2.821
H9	2.035	-1.119	-1.087	-2.668	1.450	-0.841
H10	1.829	1.211	0.125	1.430	-0.682	0.818
H11	0.556	1.343	-0.785	-1.162	1.285	0.428
H12	0.604	-0.706	1.254	-0.519	0.191	1.660
H13	-0.615	1.023	2.586	3.761	2.836	-2.747
H14	-1.411	-1.029	-0.005	-1.192	-14.627	-13.152
H15	-2.009	0.852	0.020	1.751	-3.445	0.716

CC(=O)/C=C/C=C\C=C/S(C)(=O)=O

Energy above the relaxed shape: 1.078 eV

atom	x (Å)	y (Å)	z (Å)	Fx (eV/Å)	Fy (eV/Å)	Fz (eV/Å)
C1	2.182	-2.712	4.064	1.186	0.742	-0.197
C2	1.799	-1.476	3.244	-0.836	-8.378	-2.502
O3	1.960	-0.420	3.619	0.890	7.368	2.183
C4	1.192	-1.856	1.902	-0.295	3.569	-0.807
C5	0.831	-0.820	1.060	0.110	-1.956	0.828
C6	0.213	-1.011	-0.244	1.822	-6.596	3.643
C7	-0.109	-0.161	-1.105	-2.151	5.829	-4.564
C8	-0.010	1.303	-0.901	0.568	-0.393	0.260
C9	-0.413	2.307	-1.687	-0.865	-0.488	-0.812
S10	-1.288	2.133	-3.232	-0.972	-0.903	2.237
C11	-2.976	1.946	-2.758	-0.752	-0.605	2.087
O12	-0.946	0.926	-3.862	0.860	-1.860	-0.913
O13	-1.170	3.343	-3.911	0.410	2.528	-1.286
H14	2.617	-2.375	5.010	-0.122	-0.232	-0.196
H15	1.303	-3.284	4.228	-0.765	-0.650	0.245
H16	2.910	-3.341	3.514	-0.409	0.361	0.243
H17	1.060	-2.854	1.608	-0.111	-1.237	-0.157
H18	1.002	0.169	1.425	0.106	0.526	0.197
H19	0.070	-2.102	-0.572	0.229	1.522	0.803
H20	-0.556	-0.430	-2.056	0.168	-0.212	0.132
H21	0.510	1.635	-0.010	-0.086	-0.097	0.126
H22	-0.346	3.337	-1.411	0.282	0.389	0.215
H23	-3.305	2.833	-2.147	0.258	-0.832	-0.824
H24	-3.568	1.814	-3.669	0.181	0.201	0.142
H25	-3.092	1.007	-2.099	0.294	1.405	-1.082

N[C@@H]1C(=O)OC[C@H]1C(F)(F)F

Energy above the relaxed shape: 7.690 eV

atom	x (Å)	y (Å)	z (Å)	Fx (eV/Å)	Fy (eV/Å)	Fz (eV/Å)
N1	0.902	-1.714	-0.953	-2.459	1.013	-2.971
C2	0.597	-0.300	-0.469	5.867	-7.262	2.432
C3	1.984	-0.226	0.576	-41.963	16.366	0.124
O4	2.870	-0.613	0.554	35.848	-14.678	0.289
O5	1.039	0.516	1.670	4.043	-0.439	2.037
C6	-0.252	0.859	1.259	0.656	1.060	5.846
C7	-0.597	-0.178	0.288	-2.037	5.452	-3.030
C8	-1.662	0.482	-0.698	0.907	2.297	7.477
F9	-2.748	0.855	0.057	-0.778	-1.377	0.162
F10	-1.934	-0.437	-1.463	-2.132	-2.627	-5.128
F11	-1.380	1.688	-1.156	1.555	-0.233	-2.202
H12	0.405	-1.654	-1.903	1.101	-1.140	1.548
H13	1.875	-1.990	-1.166	-0.619	1.035	0.313
H14	0.860	0.417	-1.075	0.572	3.837	-3.754
H15	-0.185	1.952	1.163	-0.788	-0.367	-1.600
H16	-0.884	0.821	2.303	1.072	-0.429	-2.575
H17	-1.035	-0.995	0.699	-0.846	-2.508	1.033

CC(=O)NCC[C@@H](Br)c1ccncc1

Energy above the relaxed shape: 0.276 eV

atom	x (Å)	y (Å)	z (Å)	Fx (eV/Å)	Fy (eV/Å)	Fz (eV/Å)
C1	-1.663	-3.629	0.162	-1.431	0.449	4.400
C2	-1.228	-2.250	-0.138	0.403	0.399	-0.935
O3	-1.855	-1.244	0.154	-0.028	-0.181	0.150
N4	-0.078	-2.206	-0.858	0.233	0.271	-0.046
C5	0.500	-0.974	-1.360	0.062	-0.005	0.048
C6	1.627	-0.452	-0.469	0.028	0.007	0.009
C7	1.089	0.187	0.805	-0.003	-0.024	-0.011
Br8	2.558	0.343	2.101	-0.001	0.006	0.000
C9	0.473	1.536	0.574	0.000	0.026	0.004
C10	1.224	2.614	0.108	0.005	0.016	-0.003
C11	0.589	3.824	-0.127	0.022	-0.015	-0.012
N12	-0.719	4.030	0.064	-0.006	-0.007	0.012
C13	-1.426	2.992	0.511	-0.023	-0.012	0.002
C14	-0.886	1.737	0.778	-0.020	-0.003	0.001
H15	-0.935	-4.392	0.120	0.811	-0.673	-0.512
H16	-2.573	-3.879	-0.320	-0.647	-0.231	-0.780
H17	-1.984	-3.599	1.313	0.638	-0.086	-2.302
H18	0.405	-3.069	-1.033	-0.034	0.043	-0.019
H19	-0.304	-0.244	-1.436	-0.016	0.002	0.000
H20	0.885	-1.160	-2.362	-0.003	-0.008	0.008
H21	2.221	0.283	-1.014	-0.004	0.001	0.000
H22	2.290	-1.279	-0.210	-0.008	0.008	-0.009
H23	0.373	-0.469	1.292	0.005	0.002	0.000
H24	2.291	2.525	-0.046	-0.011	-0.001	0.000
H25	1.155	4.674	-0.485	0.005	0.002	0.003
H26	-2.484	3.168	0.663	0.018	-0.005	-0.003
H27	-1.519	0.925	1.109	0.007	0.015	-0.004

C#CC[C@@H](Cl)N=O

Energy above the relaxed shape: 5.388 eV

atom	x (Å)	y (Å)	z (Å)	Fx (eV/Å)	Fy (eV/Å)	Fz (eV/Å)
C1	-1.305	1.463	1.252	-10.498	9.053	18.690
C2	-0.849	0.994	0.390	11.359	-7.935	-17.628
C3	0.171	0.641	-0.885	-10.099	-11.210	7.274
C4	0.926	-0.979	-0.540	-5.152	5.367	4.078
Cl5	1.767	-0.625	0.912	1.038	-0.792	0.497
N6	-0.284	-1.750	-0.484	-2.082	-3.904	3.707
O7	-0.571	-2.504	0.563	1.840	3.699	-4.048
H8	-1.911	1.889	2.305	2.322	-1.558	-4.075
H9	0.794	1.228	-1.054	10.050	9.370	-1.758
H10	-0.431	0.517	-1.683	-1.971	-0.627	-2.682
H11	1.349	-1.349	-1.338	3.193	-1.462	-4.053

C=C(CO/C=C\OC)B(O)O

Energy above the relaxed shape: 0.397 eV

atom	x (Å)	y (Å)	z (Å)	Fx (eV/Å)	Fy (eV/Å)	Fz (eV/Å)
C1	-2.675	-1.275	0.095	1.417	1.633	1.955
C2	-1.354	-1.208	0.386	-1.366	-0.389	0.012
C3	-0.426	-2.020	-0.459	0.815	-0.501	0.767
O4	0.767	-1.313	-0.759	0.469	0.742	-0.370
C5	0.561	-0.264	-1.629	0.288	0.066	0.125
C6	1.252	0.886	-1.507	-1.866	-0.095	-1.660
O7	2.090	1.084	-0.494	0.826	0.903	0.629
C8	2.109	2.473	-0.065	3.490	-1.183	-1.150
B9	-0.849	-0.379	1.633	-0.688	0.047	-0.429
O10	-1.775	0.040	2.565	-0.147	-1.110	-1.412
O11	0.435	0.004	1.747	0.055	0.417	1.009
H12	-3.382	-0.717	0.693	-0.068	-0.126	0.072
H13	-3.032	-1.767	-0.734	-0.750	-1.179	-1.775
H14	-0.035	-2.875	0.130	-0.466	0.211	-0.440
H15	-0.874	-2.368	-1.392	-0.210	-0.099	0.077
H16	-0.154	-0.460	-2.424	0.213	0.231	-0.029
H17	1.057	1.708	-2.253	0.436	-0.896	0.899
H18	2.987	2.500	0.636	-1.190	0.238	-0.415
H19	2.376	3.118	-0.941	-0.551	-0.405	0.740
H20	1.192	2.672	0.369	-1.635	0.813	0.932
H21	-1.377	0.605	3.191	0.625	0.894	1.082
H22	1.009	-0.257	1.035	0.302	-0.214	-0.618